## Conformers, computed (isolated molecules, atoms numbered as in the SMILES, hydrogens last, ±0.1 kcal/mol)

### N#C[C@@H](O)CCO

| conformer | shape | energy above the lowest (kcal/mol) |
| --- | --- | --- |
| 1 | C2-C3-O4-H9 79°; C2-C3-C5-C6 -54°; C3-C5-C6-O7 -58°; C5-C6-O7-H14 169°; hydrogen bond O4-H···O7 1.94 Å | 0.00 |
| 2 | C2-C3-O4-H9 166°; C2-C3-C5-C6 168°; C3-C5-C6-O7 60°; C5-C6-O7-H14 -177°; hydrogen bond O4-H···O7 1.94 Å | 1.89 |
| 3 | C2-C3-O4-H9 -65°; C2-C3-C5-C6 174°; C3-C5-C6-O7 -62°; C5-C6-O7-H14 175° | 2.13 |
| 4 | C2-C3-O4-H9 -64°; C2-C3-C5-C6 59°; C3-C5-C6-O7 59°; C5-C6-O7-H14 -176° | 2.23 |
| 5 | C2-C3-O4-H9 -57°; C2-C3-C5-C6 -65°; C3-C5-C6-O7 -77°; C5-C6-O7-H14 55°; hydrogen bond O7-H···O4 2.08 Å | 2.39 |

### N#C[C@@H](O)COc1ccccc1

| conformer | shape | energy above the lowest (kcal/mol) |
| --- | --- | --- |
| 1 | C2-C3-O4-H14 72°; C2-C3-C5-O6 -66°; C3-C5-O6-C7 -177°; C5-O6-C7-C8 0° | 0.00 |
| 2 | C2-C3-O4-H14 170°; C2-C3-C5-O6 -180°; C3-C5-O6-C7 177°; C5-O6-C7-C8 1° | 0.42 |
| 3 | C2-C3-O4-H14 168°; C2-C3-C5-O6 -178°; C3-C5-O6-C7 -81°; C5-O6-C7-C8 177° | 1.55 |
| 4 | C2-C3-O4-H14 -56°; C2-C3-C5-O6 64°; C3-C5-O6-C7 -178°; C5-O6-C7-C8 -2° | 1.65 |

### N#C[C@@H](O)Cc1ccc(Cl)cc1

| conformer | shape | energy above the lowest (kcal/mol) |
| --- | --- | --- |
| 1 | C2-C3-O4-H14 67°; C2-C3-C5-C6 -66°; C3-C5-C6-C7 88° | 0.00 |
| 2 | C2-C3-O4-H14 -56°; C2-C3-C5-C6 65°; C3-C5-C6-C7 89° | 1.05 |
| 3 | C2-C3-O4-H14 -63°; C2-C3-C5-C6 173°; C3-C5-C6-C7 85° | 1.39 |
| 4 | C2-C3-O4-H14 -53°; C2-C3-C5-C6 -58°; C3-C5-C6-C7 93° | 1.45 |
| 5 | C2-C3-O4-H14 178°; C2-C3-C5-C6 179°; C3-C5-C6-C7 94° | 1.50 |

### N#CC[C@@](O)(C#N)C1CC1

| conformer | shape | energy above the lowest (kcal/mol) |
| --- | --- | --- |
| 1 | C2-C3-C4-O5 67°; C3-C4-O5-H13 -164°; C3-C4-C8-C9 -87° | 0.00 |
| 2 | C2-C3-C4-O5 -55°; C3-C4-O5-H13 62°; C3-C4-C8-C9 156° | 0.85 |
| 3 | C2-C3-C4-O5 62°; C3-C4-O5-H13 -80°; C3-C4-C8-C9 -87° | 1.28 |
| 4 | C2-C3-C4-O5 64°; C3-C4-O5-H13 172°; C3-C4-C8-C9 156° | 1.87 |
| 5 | C2-C3-C4-O5 -61°; C3-C4-O5-H13 159°; C3-C4-C8-C9 151° | 2.60 |